## Conformers of Nc1ccc([C@H](O)[C@H](O)CS)cc1, calculated (gas phase, atoms numbered as in the SMILES, hydrogens last, ±0.1 kcal/mol)

| conformer | shape | ΔE (kcal/mol) |
| --- | --- | --- |
| 1 | H14-N1-C2-C3 -156°; C4-C5-C6-O7 18°; C5-C6-O7-H19 -171°; C5-C6-C8-O9 180°; C6-C8-O9-H21 -165°; hydrogen bond O7-H···O9 2.20 Å | 0.00 |
| 2 | H14-N1-C2-C3 157°; C4-C5-C6-O7 -139°; C5-C6-O7-H19 58°; C5-C6-C8-O9 -56°; C6-C8-O9-H21 53° | 1.58 |
| 3 | H14-N1-C2-C3 26°; C4-C5-C6-O7 -139°; C5-C6-O7-H19 -90°; C5-C6-C8-O9 75°; C6-C8-O9-H21 -93°; hydrogen bond O7-H···O9 2.12 Å | 1.62 |
| 4 | H14-N1-C2-C3 -157°; C4-C5-C6-O7 -133°; C5-C6-O7-H19 41°; C5-C6-C8-O9 69°; C6-C8-O9-H21 52° | 1.88 |
| 5 | H14-N1-C2-C3 157°; C4-C5-C6-O7 65°; C5-C6-O7-H19 41°; C5-C6-C8-O9 74°; C6-C8-O9-H21 46°; hydrogen bond O9-H···O7 2.11 Å | 1.96 |